# Tautomeric equilibria, computed (isolated molecules, 298.15 K, ±0.3 kcal/mol)

| tautomer A | tautomer B | ΔH (A to B) (kcal/mol) | ΔG (A to B) (kcal/mol) | B at equilibrium (%) |
| --- | --- | --- | --- | --- |
| NC(O)=CC1CO1 | NC(=O)CC1CO1 | -19.4 | -20.0 | >99 |
| N=C(O)CC1CO1 | NC(=O)CC1CO1 | -12.7 | -12.9 | >99 |
| N=C(O)C[N+](=O)[O-] | NC(=O)C[N+](=O)[O-] | -13.3 | -13.9 | >99 |
| NC(O)=C[N+](=O)[O-] | NC(=O)C[N+](=O)[O-] | -7.8 | -8.9 | >99 |
| N=C(O)C=[N+]([O-])O | NC(=O)C[N+](=O)[O-] | -19.2 | -20.1 | >99 |
| NC(=O)C=[N+]([O-])O | NC(=O)C[N+](=O)[O-] | -6.0 | -6.6 | >99 |
| N=C(O)Cc1cccs1 | NC(=O)Cc1cccs1 | -11.3 | -11.7 | >99 |
| NC(O)=Cc1cccs1 | NC(=O)Cc1cccs1 | -18.8 | -19.2 | >99 |